Acidities, calculated (gas phase, 298.15 K, ±0.4 kcal/mol)

NC(=O)CCF

ion formed: atom | deprotonation enthalpy (kcal/mol)
[NH-]C(=O)CCF: N | 355.6
NC(=O)[CH-]CF: C | 364.0

NC(=O)CCO

[NH-]C(=O)CCO: N | 351.6
NC(=O)CC[O-]: O | 356.7
NC(=O)[CH-]CO: C | 368.2